# Interaction energies, calculated (gas phase, molecules kept rigid in the shapes that they have in contact, zero with the same shapes far apart, machine-learned potential, ±0.1 kcal/mol)

## C#CCCN=O and CS (methanethiol), C···S

distance (Å)  interaction energy (kcal/mol)
3.10          -1.7
3.30          -2.8
3.50          -3.1
3.70          -2.9
3.90          -2.6
4.20          -2.0
4.50          -1.6
5.00          -1.0
5.50          -0.6
6.50          -0.2
7.50          -0.1
9.50          0.0

## C#CCC(C)=N and Cc1ccccc1 (toluene), C···C

distance (Å)  interaction energy (kcal/mol)
3.00          -2.9
3.20          -5.4
3.40          -6.0
3.60          -5.7
3.80          -5.0
4.10          -3.9
4.40          -2.9
4.90          -1.8
5.40          -1.1
6.40          -0.5
7.40          -0.2
9.40          -0.1

## SCCCCl and FC(F)F (fluoroform), Cl···C

distance (Å)  interaction energy (kcal/mol)
3.12          -1.4
3.32          -3.0
3.52          -3.3
3.72          -3.1
3.92          -2.7
4.22          -2.1
4.52          -1.6
5.02          -0.9
5.52          -0.6
6.52          -0.2
7.52          -0.1
9.52          0.0

## c1ccoc1 (furan) and CC(=O)O (acetic acid), C···H

distance (Å)  interaction energy (kcal/mol)
1.96          -2.4
2.16          -4.3
2.36          -4.7
2.56          -4.4
2.76          -3.9
3.06          -3.1
3.36          -2.3
3.86          -1.4
4.36          -0.9
5.36          -0.4
6.36          -0.2
8.36          -0.1

## CC(C)[C@@H](C)O and COC (dimethyl ether), H···O

distance (Å)  interaction energy (kcal/mol)
1.49          -1.6
1.69          -5.5
1.89          -6.4
2.09          -6.0
2.29          -5.2
2.59          -3.9
2.89          -2.9
3.39          -1.7
3.89          -1.1
4.89          -0.5
5.89          -0.2
7.89          -0.1

## CF (fluoromethane) and C=CC=O (acrolein), C···O

distance (Å)  interaction energy (kcal/mol)
3.06          -1.4
3.26          -3.1
3.46          -3.5
3.66          -3.3
3.86          -2.9
4.16          -2.3
4.46          -1.7
4.96          -1.1
5.46          -0.8
6.46          -0.4
7.46          -0.2
9.46          -0.1